# Bond dissociation enthalpies (computed, isolated molecules, 298.15 K, ±2 kJ/mol)

## CSc1cccc(NCC=O)c1

bond	radicals formed	bond dissociation enthalpy (kJ/mol)
C-H	CSc1cc[c]c(NCC=O)c1 + hydrogen atom, [H]	475
C-H	CSc1[c]ccc(NCC=O)c1 + hydrogen atom, [H]	474
C-H	CSc1[c]c(NCC=O)ccc1 + hydrogen atom, [H]	473
C-H	CSc1c[c]cc(NCC=O)c1 + hydrogen atom, [H]	470
C-N	CSc1c[c]ccc1 + [NH]CC=O	425
C-H	[CH2]Sc1cccc(NCC=O)c1 + hydrogen atom, [H]	392
C-H	CSc1cccc(NC[C]=O)c1 + hydrogen atom, [H]	382
N-H	CSc1cccc([N]CC=O)c1 + hydrogen atom, [H]	377
C-S	C[S] + O=CCNc1c[c]ccc1	362
C-C	[CH2]Nc1cccc(SC)c1 + formyl radical, [CH]=O	315
C-H	CSc1cccc(N[CH]C=O)c1 + hydrogen atom, [H]	311
C-S	methyl radical, [CH3] + O=CCNc1cccc([S])c1	280
C-N	CSc1cccc([NH])c1 + [CH2]C=O	279

## COc1cnc(N)nn1

bond	radicals formed	bond dissociation enthalpy (kJ/mol)
C-N	COc1cn[c]nn1 + amino radical, [NH2]	464
C-H	COc1[c]nc(N)nn1 + hydrogen atom, [H]	440
C-O	methoxy radical, C[O] + Nc1nc[c]nn1	435
N-H	COc1cnc([NH])nn1 + hydrogen atom, [H]	417
C-H	[CH2]Oc1cnc(N)nn1 + hydrogen atom, [H]	414
C-O	methyl radical, [CH3] + Nc1ncc([O])nn1	284

## C#Cc1cccc(CC(=O)O)c1

bond	radicals formed	bond dissociation enthalpy (kJ/mol)
C-C	[C]#C + O=C(O)Cc1c[c]ccc1	584
C-H	[C]#Cc1cccc(CC(=O)O)c1 + hydrogen atom, [H]	547
C-H	C#Cc1[c]ccc(CC(=O)O)c1 + hydrogen atom, [H]	478
C-H	C#Cc1[c]c(CC(=O)O)ccc1 + hydrogen atom, [H]	477
C-H	C#Cc1cc[c]c(CC(=O)O)c1 + hydrogen atom, [H]	474
C-H	C#Cc1c[c]cc(CC(=O)O)c1 + hydrogen atom, [H]	473
O-H	C#Cc1cccc(CC([O])=O)c1 + hydrogen atom, [H]	457
C-O	C#Cc1cccc(C[C]=O)c1 + hydroxyl radical, [OH]	456
C-C	C#Cc1c[c]ccc1 + [CH2]C(=O)O	410
C-H	C#Cc1cccc([CH]C(=O)O)c1 + hydrogen atom, [H]	352
C-C	C#Cc1cccc([CH2])c1 + O=[C]O	333

## COC1CCCCCS1

bond	radicals formed	bond dissociation enthalpy (kJ/mol)
C-H	COC1C[CH]CCCS1 + hydrogen atom, [H]	406
C-H	[CH2]OC1CCCCCS1 + hydrogen atom, [H]	403
C-H	COC1CC[CH]CCS1 + hydrogen atom, [H]	401
C-H	COC1[CH]CCCCS1 + hydrogen atom, [H]	401
C-H	COC1CCC[CH]CS1 + hydrogen atom, [H]	400
C-H	COC1CCCC[CH]S1 + hydrogen atom, [H]	386
C-H	CO[C]1CCCCCS1 + hydrogen atom, [H]	382
C-O	methyl radical, [CH3] + [O]C1CCCCCS1	340
C-O	methoxy radical, C[O] + [CH]1CCCCCS1	334

## CC(=O)OC(CS(C)(=O)=O)OC(C)=O

bond	radicals formed	bond dissociation enthalpy (kJ/mol)
C-H	[CH2]S(=O)(=O)CC(OC(C)=O)OC(C)=O + hydrogen atom, [H]	436
C-H	CC(=O)OC([CH]S(C)(=O)=O)OC(C)=O + hydrogen atom, [H]	430
C-H	CC(=O)O[C](CS(C)(=O)=O)OC(C)=O + hydrogen atom, [H]	418
C-H	[CH2]C(=O)OC(CS(C)(=O)=O)OC(C)=O + hydrogen atom, [H]	411
C-O	acetyl radical, C[C]=O + CC(=O)OC([O])CS(C)(=O)=O	408
C-C	methyl radical, [CH3] + CC(=O)OC(CS(C)(=O)=O)O[C]=O	398
C-C	CC(=O)O[CH]OC(C)=O + [CH2]S(C)(=O)=O	396
C-O	CC([O])=O + CC(=O)O[CH]CS(C)(=O)=O	371
C-S	CC(=O)OC(C[S](=O)=O)OC(C)=O + methyl radical, [CH3]	305
C-S	[CH2]C(OC(C)=O)OC(C)=O + C[S](=O)=O	301

## CC(C)C1CC1c1ccc([N+](=O)[O-])cc1

bond	radicals formed	bond dissociation enthalpy (kJ/mol)
C-H	CC(C)C1CC1c1c[c]c([N+](=O)[O-])cc1 + hydrogen atom, [H]	482
C-C	CC(C)C1[CH]C1 + O=[N+]([O-])c1cc[c]cc1	480
C-H	CC(C)C1CC1c1[c]cc([N+](=O)[O-])cc1 + hydrogen atom, [H]	472
C-H	CC(C)C1[CH]C1c1ccc([N+](=O)[O-])cc1 + hydrogen atom, [H]	454
C-H	CC(C)[C]1CC1c1ccc([N+](=O)[O-])cc1 + hydrogen atom, [H]	446
C-H	[CH2]C(C)C1CC1c1ccc([N+](=O)[O-])cc1 + hydrogen atom, [H]	427
C-C	isopropyl radical, C[CH]C + O=[N+]([O-])c1ccc(C2[CH]C2)cc1	409
C-H	CC(C)C1C[C]1c1ccc([N+](=O)[O-])cc1 + hydrogen atom, [H]	406
C-H	C[C](C)C1CC1c1ccc([N+](=O)[O-])cc1 + hydrogen atom, [H]	400
C-C	methyl radical, [CH3] + C[CH]C1CC1c1ccc([N+](=O)[O-])cc1	363
C-N	CC(C)C1CC1c1cc[c]cc1 + O=[N+][O-]	314